Calculated conformers (isolated molecules, atoms numbered as in the SMILES, hydrogens last, ±0.4 kJ/mol)

CS(=O)(=O)[C@]1(F)[C@H]2CC[C@H]2CN[C@@]1(N)CSc1ccnnc1

| conformer | shape | energy above the lowest (kJ/mol) |
| --- | --- | --- |
| 1 | C1-S2-C5-F6 -26°; N12-C13-N14-H35 170°; N12-C13-C15-S16 60°; C13-C15-S16-C17 -164°; C15-S16-C17-C18 -10°; hydrogen bond N14-H···O3 2.17 Å | 0.00 |
| 2 | C1-S2-C5-F6 68°; N12-C13-N14-H35 52°; N12-C13-C15-S16 59°; C13-C15-S16-C17 -159°; C15-S16-C17-C18 -15°; hydrogen bond N14-H···O4 2.22 Å | 0.17 |
| 3 | C1-S2-C5-F6 70°; N12-C13-N14-H35 58°; N12-C13-C15-S16 -59°; C13-C15-S16-C17 85°; C15-S16-C17-C18 -131°; hydrogen bond N14-H···O3 2.23 Å | 1.17 |
| 4 | C1-S2-C5-F6 43°; N12-C13-N14-H35 171°; N12-C13-C15-S16 -61°; C13-C15-S16-C17 -83°; C15-S16-C17-C18 159° | 5.28 |

C=CC[C@H](C)CC#N

| conformer | shape | energy above the lowest (kJ/mol) |
| --- | --- | --- |
| 1 | C1-C2-C3-C4 -115°; C2-C3-C4-C5 -177°; C3-C4-C6-C7 60° | 0.00 |
| 2 | C1-C2-C3-C4 -119°; C2-C3-C4-C5 -173°; C3-C4-C6-C7 -174° | 2.03 |
| 3 | C1-C2-C3-C4 111°; C2-C3-C4-C5 62°; C3-C4-C6-C7 -57° | 3.00 |
| 4 | C1-C2-C3-C4 118°; C2-C3-C4-C5 -65°; C3-C4-C6-C7 -62° | 3.59 |
| 5 | C1-C2-C3-C4 121°; C2-C3-C4-C5 -64°; C3-C4-C6-C7 -176° | 4.15 |

19
C=CC[C@H](C)CC#N conformer 1, 0.00 kJ/mol
C 2.364 1.178 -0.641
C 1.323 1.352 0.172
C 0.585 0.239 0.847
C -0.869 0.108 0.382
C -1.587 -0.984 1.161
C -0.952 -0.145 -1.130
C -0.257 -1.375 -1.514
N 0.309 -2.348 -1.779
H 2.857 2.015 -1.113
H 2.750 0.188 -0.849
H 0.956 2.358 0.354
H 1.104 -0.706 0.667
H 0.578 0.402 1.927
H -1.374 1.062 0.557
H -2.628 -1.075 0.853
H -1.565 -0.770 2.229
H -1.102 -1.948 1.002
H -1.993 -0.228 -1.442
H -0.499 0.679 -1.681

19
C=CC[C@H](C)CC#N conformer 2, 2.03 kJ/mol
C -1.333 1.928 -1.697
C -0.640 0.791 -1.690
C -0.844 -0.327 -0.716
C 0.400 -0.631 0.124
C 0.199 -1.885 0.962
C 0.735 0.576 1.010
C 1.989 0.391 1.738
N 2.985 0.216 2.298
H -1.140 2.702 -2.425
H -2.121 2.108 -0.976
H 0.142 0.646 -2.429
H -1.682 -0.093 -0.054
H -1.111 -1.236 -1.260
H 1.243 -0.790 -0.554
H -0.652 -1.763 1.634
H 0.002 -2.745 0.323
H 1.079 -2.104 1.565
H 0.814 1.482 0.410
H -0.066 0.734 1.736

19
C=CC[C@H](C)CC#N conformer 3, 3.00 kJ/mol
C 0.591 1.964 1.459
C -0.307 0.998 1.267
C -0.925 0.686 -0.062
C -0.475 -0.658 -0.654
C -0.866 -1.839 0.223
C 1.039 -0.687 -0.896
C 1.485 0.398 -1.769
N 1.804 1.273 -2.454
H 0.917 2.594 0.641
H 1.014 2.154 2.435
H -0.612 0.391 2.112
H -0.684 1.485 -0.764
H -2.013 0.661 0.037
H -0.968 -0.764 -1.623
H -0.614 -2.784 -0.257
H -1.938 -1.837 0.420
H -0.347 -1.805 1.182
H 1.569 -0.595 0.053
H 1.331 -1.635 -1.349

19
C=CC[C@H](C)CC#N conformer 4, 3.59 kJ/mol
C 2.769 -0.708 -0.425
C 1.819 0.220 -0.524
C 0.375 -0.068 -0.789
C -0.538 0.376 0.358
C -0.276 -0.421 1.627
C -2.012 0.224 -0.037
C -2.374 1.054 -1.186
N -2.632 1.723 -2.093
H 3.799 -0.443 -0.236
H 2.538 -1.760 -0.538
H 2.086 1.265 -0.405
H 0.239 -1.139 -0.961
H 0.069 0.450 -1.702
H -0.352 1.435 0.557
H -0.907 -0.078 2.447
H 0.764 -0.331 1.934
H -0.483 -1.480 1.460
H -2.224 -0.818 -0.285
H -2.659 0.498 0.797